Reaction thermochemistry (computed, isolated molecules, 298.15 K, ±0.8 kcal/mol)

reaction	type	heat of reaction (kcal/mol)	ΔG (kcal/mol)	log10 K
ON=CC1(Cl)CCCCSCC1 + O → ON=CC1(O)CCCCSCC1 + Cl	exchange of chlorine for hydroxyl	4.0	4.4	-3.2
ON=CC1(Cl)CCCCSCC1 → ON=CC1=CCCCSCC1 + Cl	loss of hydrogen chloride	4.8	-6.1	4.5
ON=CC1(Cl)CCCCSCC1 + ClCl → ON=CC1(Cl)CCCCSC(Cl)C1 + Cl	chlorination of a saturated carbon	-29.7	-28.9	21.2
ON=CC1(Cl)CCCCSCC1 + [H][H] → ONCC1(Cl)CCCCSCC1	hydrogenation of the C=N bond	-16.1	-7.0	5.1
ON=CC1(Cl)CCCCSCC1 + OO → O=S1CCCCC(Cl)(C=NO)CC1 + O	oxidation of the sulfur atom with hydrogen peroxide	-50.1	-48.6	35.6
ON=CC1(Cl)CCCCSCC1 → ON=CC1=CCSCCCC1 + Cl	loss of hydrogen chloride	6.4	-4.7	3.4
ON=CC1(Cl)CCCCSCC1 + C → C=NO + CC1(Cl)CCCCSCC1	exchange of groups with methane	4.0	2.4	-1.7
ON=CC1(Cl)CCCCSCC1 + ClCl → ON=CC1(Cl)CCCC(Cl)SCC1 + Cl	chlorination of a saturated carbon	-27.6	-27.1	19.8
CSc1cccc(CCl)c1 + OO → CS(=O)c1cccc(CCl)c1 + O	oxidation of the sulfur atom with hydrogen peroxide	-50.6	-49.2	36.1
CSc1cccc(CCl)c1 + O[N+](=O)[O-] → CSc1cccc(CCl)c1[N+](=O)[O-] + O	nitration of the aromatic ring with nitric acid	-23.7	-22.4	16.4
CSc1cccc(CCl)c1 + ClCl → CSc1cccc(C(Cl)Cl)c1 + Cl	chlorination of a saturated carbon	-26.5	-25.8	18.9
CSc1cccc(CCl)c1 + ClCl → CSc1cc(Cl)cc(CCl)c1 + Cl	chlorination of the aromatic ring	-29.3	-28.7	21.1
CSc1cccc(CCl)c1 + O[N+](=O)[O-] → CSc1ccc([N+](=O)[O-])c(CCl)c1 + O	nitration of the aromatic ring with nitric acid	-27.4	-25.7	18.8
CSc1cccc(CCl)c1 + C → CCl + CSc1cccc(C)c1	exchange of groups with methane	3.9	1.6	-1.2
CSc1cccc(CCl)c1 + ClCl → CSc1cccc(CCl)c1Cl + Cl	chlorination of the aromatic ring	-27.3	-26.8	19.6
CSc1cccc(CCl)c1 + ClCl → ClCSc1cccc(CCl)c1 + Cl	chlorination of a saturated carbon	-26.4	-25.8	18.9
NC(=O)N1CCCCC1 + ClCl → NC(=O)N1CCCC(Cl)C1 + Cl	chlorination of a saturated carbon	-31.9	-31.3	23.0
NC(=O)N1CCCCC1 + ClCl → NC(=O)N1CCC(Cl)CC1 + Cl	chlorination of a saturated carbon	-32.0	-31.2	22.9
NC(=O)N1CCCCC1 + O → N + O=C(O)N1CCCCC1	hydrolysis of the C(=O)-N bond	-1.9	-2.0	1.5
COC1CC(NC(C)=O)OC1=O + C → CC + COC1CC(NC=O)OC1=O	exchange of groups with methane	9.4	9.2	-6.8
COC1CC(NC(C)=O)OC1=O + O → CC(=O)O + COC1CC(N)OC1=O	hydrolysis of the C(=O)-N bond	1.8	0.7	-0.5
COC1CC(NC(C)=O)OC1=O + ClCl → COC1(Cl)CC(NC(C)=O)OC1=O + Cl	chlorination of a saturated carbon	-28.1	-26.9	19.7
COC1CC(NC(C)=O)OC1=O + ClCl → COC1CC(Cl)(NC(C)=O)OC1=O + Cl	chlorination of a saturated carbon	-26.7	-25.9	18.9
Nc1cccc2cc([N+](=O)[O-])[nH]c12 + O[N+](=O)[O-] → Nc1cccc2c([N+](=O)[O-])c([N+](=O)[O-])[nH]c12 + O	nitration of the aromatic ring with nitric acid	-19.2	-17.8	13.1
Nc1cccc2cc([N+](=O)[O-])[nH]c12 + ClCl → Nc1cc(Cl)cc2cc([N+](=O)[O-])[nH]c12 + Cl	chlorination of the aromatic ring	-28.8	-28.4	20.8
Nc1cccc2cc([N+](=O)[O-])[nH]c12 + 3 [H][H] → Nc1cc2cccc(N)c2[nH]1 + 2 O	reduction of the nitro group with hydrogen	-108.3	-105.7	77.5
Nc1cccc2cc([N+](=O)[O-])[nH]c12 + ClCl → Nc1ccc(Cl)c2cc([N+](=O)[O-])[nH]c12 + Cl	chlorination of the aromatic ring	-29.0	-28.6	20.9
Nc1cccc2cc([N+](=O)[O-])[nH]c12 + O[N+](=O)[O-] → Nc1cc([N+](=O)[O-])cc2cc([N+](=O)[O-])[nH]c12 + O	nitration of the aromatic ring with nitric acid	-30.8	-29.3	21.5
O=C(OCCc1ccccc1)c1cccc(Br)c1 + O[N+](=O)[O-] → O=C(OCCc1ccccc1)c1cccc(Br)c1[N+](=O)[O-] + O	nitration of the aromatic ring with nitric acid	-19.7	-18.7	13.7
O=C(OCCc1ccccc1)c1cccc(Br)c1 + O[N+](=O)[O-] → O=C(OCCc1ccccc1[N+](=O)[O-])c1cccc(Br)c1 + O	nitration of the aromatic ring with nitric acid	-28.6	-26.5	19.4
O=C(OCCc1ccccc1)c1cccc(Br)c1 + Cl → O=C(OCCc1ccccc1)c1cccc(Cl)c1 + Br	exchange of bromine for chlorine	1.1	0.9	-0.7
O=C(OCCc1ccccc1)c1cccc(Br)c1 + ClCl → O=C(OC(Cl)Cc1ccccc1)c1cccc(Br)c1 + Cl	chlorination of a saturated carbon	-30.5	-30.0	22.0
O=C(OCCc1ccccc1)c1cccc(Br)c1 + ClCl → O=C(OCCc1ccccc1Cl)c1cccc(Br)c1 + Cl	chlorination of the aromatic ring	-30.3	-29.3	21.5
O=C(OCCc1ccccc1)c1cccc(Br)c1 + ClCl → O=C(OCC(Cl)c1ccccc1)c1cccc(Br)c1 + Cl	chlorination of a saturated carbon	-28.9	-28.1	20.6
O=C(OCCc1ccccc1)c1cccc(Br)c1 + O → O=C(O)c1cccc(Br)c1 + OCCc1ccccc1	hydrolysis of the C(=O)-O bond	4.4	1.4	-1.0
O=C(OCCc1ccccc1)c1cccc(Br)c1 + ClCl → O=C(OCCc1ccccc1)c1cc(Br)ccc1Cl + Cl	chlorination of the aromatic ring	-24.4	-23.6	17.3
O=C(O)c1cc(O)nc(C(=O)O)n1 → O=C(O)c1nccc(O)n1 + O=C=O	loss of carbon dioxide	-7.5	-18.3	13.4
O=C(O)c1cc(O)nc(C(=O)O)n1 + CN → CNC(=O)c1cc(O)nc(C(=O)O)n1 + O	condensation of the acid with methylamine	-12.0	-11.6	8.5
O=C(O)c1cc(O)nc(C(=O)O)n1 + C → Cc1cc(O)nc(C(=O)O)n1 + O=CO	exchange of groups with methane	2.9	0.3	-0.2
O=C(O)c1cc(O)nc(C(=O)O)n1 + CO → COC(=O)c1cc(O)nc(C(=O)O)n1 + O	esterification with methanol	-4.9	-3.8	2.8
O=C(O)c1cc(O)nc(C(=O)O)n1 + ClCl → O=C(O)c1nc(O)c(Cl)c(C(=O)O)n1 + Cl	chlorination of the aromatic ring	-20.7	-20.3	14.9
O=C(O)c1cc(O)nc(C(=O)O)n1 + CO → COC(=O)c1nc(O)cc(C(=O)O)n1 + O	esterification with methanol	-5.1	-4.0	2.9
O=C(O)c1cc(O)nc(C(=O)O)n1 → O=C(O)c1cc(O)ncn1 + O=C=O	loss of carbon dioxide	-10.3	-21.1	15.4
O=C(O)c1cc(O)nc(C(=O)O)n1 + O[N+](=O)[O-] → O=C(O)c1nc(O)c([N+](=O)[O-])c(C(=O)O)n1 + O	nitration of the aromatic ring with nitric acid	-14.6	-13.5	9.9
C=CC1COC(CO)C1 + BrBr → OCC1CC(C(Br)CBr)CO1	addition of bromine to the C=C bond	-28.2	-16.6	12.2
C=CC1COC(CO)C1 + C → C=CC1COC(C)C1 + CO	exchange of groups with methane	7.1	4.4	-3.2
C=CC1COC(CO)C1 + Br → OCC1CC(CCBr)CO1	addition of hydrogen bromide to the C=C bond	-16.5	-5.9	4.3
C=CC1COC(CO)C1 + Br → CC(Br)C1COC(CO)C1	addition of hydrogen bromide to the C=C bond	-19.5	-8.8	6.4
C=CC1COC(CO)C1 + C=CC=C → OCC1CC(C2CC=CCC2)CO1	Diels-Alder reaction with 1,3-butadiene	-39.5	-24.7	18.1
C=CC1COC(CO)C1 + ClCl → C=CC1(Cl)COC(CO)C1 + Cl	chlorination of a saturated carbon	-30.9	-30.1	22.0
C=CC1COC(CO)C1 + O → OCCC1COC(CO)C1	addition of water to the C=C bond	-8.7	3.7	-2.7
C=CC1COC(CO)C1 → C=CC1COC(=C)C1 + O	loss of water	5.0	-6.4	4.7
CCc1cc([N+](=O)[O-])ccn1 + O[N+](=O)[O-] → CCc1cc([N+](=O)[O-])c([N+](=O)[O-])cn1 + O	nitration of the aromatic ring with nitric acid	-18.2	-16.8	12.3
CCc1cc([N+](=O)[O-])ccn1 + O[N+](=O)[O-] → CCc1nccc([N+](=O)[O-])c1[N+](=O)[O-] + O	nitration of the aromatic ring with nitric acid	-18.1	-16.4	12.0
CCc1cc([N+](=O)[O-])ccn1 + ClCl → O=[N+]([O-])c1ccnc(CCCl)c1 + Cl	chlorination of a saturated carbon	-28.7	-27.8	20.4
CCc1cc([N+](=O)[O-])ccn1 + ClCl → CC(Cl)c1cc([N+](=O)[O-])ccn1 + Cl	chlorination of a saturated carbon	-29.1	-28.1	20.6
CCc1cc([N+](=O)[O-])ccn1 + ClCl → CCc1nccc([N+](=O)[O-])c1Cl + Cl	chlorination of the aromatic ring	-22.0	-21.5	15.7
CCc1cc([N+](=O)[O-])ccn1 + ClCl → CCc1cc([N+](=O)[O-])c(Cl)cn1 + Cl	chlorination of the aromatic ring	-22.0	-21.6	15.8
CCc1cc([N+](=O)[O-])ccn1 + 3 [H][H] → CCc1cc(N)ccn1 + 2 O	reduction of the nitro group with hydrogen	-113.7	-110.5	81.0
O=C(NC1Cc2cnncc2C1)c1cnnnc1 + O[N+](=O)[O-] → O=C(NC1Cc2cnnc([N+](=O)[O-])c2C1)c1cnnnc1 + O	nitration of the aromatic ring with nitric acid	-25.6	-24.2	17.7
O=C(NC1Cc2cnncc2C1)c1cnnnc1 + C → Cc1cnnnc1 + O=CNC1Cc2cnncc2C1	exchange of groups with methane	4.5	1.0	-0.7
O=C(NC1Cc2cnncc2C1)c1cnnnc1 + O → NC1Cc2cnncc2C1 + O=C(O)c1cnnnc1	hydrolysis of the C(=O)-N bond	5.7	3.8	-2.8
O=C(NC1Cc2cnncc2C1)c1cnnnc1 + O[N+](=O)[O-] → O=C(NC1Cc2cnncc2C1)c1cnnnc1[N+](=O)[O-] + O	nitration of the aromatic ring with nitric acid	-22.2	-20.2	14.8
O=C(NC1Cc2cnncc2C1)c1cnnnc1 + ClCl → O=C(NC1Cc2cnnc(Cl)c2C1)c1cnnnc1 + Cl	chlorination of the aromatic ring	-30.2	-29.5	21.6
O=C(NC1Cc2cnncc2C1)c1cnnnc1 + ClCl → O=C(NC1(Cl)Cc2cnncc2C1)c1cnnnc1 + Cl	chlorination of a saturated carbon	-28.9	-27.9	20.5
O=C(NC1Cc2cnncc2C1)c1cnnnc1 + ClCl → O=C(NC1Cc2cnncc2C1)c1cnnnc1Cl + Cl	chlorination of the aromatic ring	-28.7	-27.4	20.1
O=C(NC1Cc2cnncc2C1)c1cnnnc1 + ClCl → O=C(NC1Cc2cnncc2C1Cl)c1cnnnc1 + Cl	chlorination of a saturated carbon	-29.4	-28.7	21.0
c1cnc(-c2cccs2)nc1 + O[N+](=O)[O-] → O=[N+]([O-])c1cnc(-c2cccs2)nc1 + O	nitration of the aromatic ring with nitric acid	-26.9	-25.5	18.7
c1cnc(-c2cccs2)nc1 + ClCl → Clc1cnc(-c2cccs2)nc1 + Cl	chlorination of the aromatic ring	-27.4	-27.0	19.8
c1cnc(-c2cccs2)nc1 + O[N+](=O)[O-] → O=[N+]([O-])c1csc(-c2ncccn2)c1 + O	nitration of the aromatic ring with nitric acid	-29.0	-27.6	20.3
c1cnc(-c2cccs2)nc1 + ClCl → Clc1ccnc(-c2cccs2)n1 + Cl	chlorination of the aromatic ring	-31.0	-30.4	22.3
O=C(NC(C1CC1)C(F)(F)F)c1ccccc1 + O[N+](=O)[O-] → O=C(NC(C1CC1)C(F)(F)F)c1cccc([N+](=O)[O-])c1 + O	nitration of the aromatic ring with nitric acid	-29.4	-27.7	20.3
O=C(NC(C1CC1)C(F)(F)F)c1ccccc1 + O[N+](=O)[O-] → O=C(NC(C1CC1)C(F)(F)F)c1ccc([N+](=O)[O-])cc1 + O	nitration of the aromatic ring with nitric acid	-28.7	-27.2	20.0
O=C(NC(C1CC1)C(F)(F)F)c1ccccc1 + C → CC(NC(=O)c1ccccc1)C1CC1 + FC(F)F	exchange of groups with methane	6.8	4.8	-3.5
O=C(NC(C1CC1)C(F)(F)F)c1ccccc1 + ClCl → O=C(NC(Cl)(C1CC1)C(F)(F)F)c1ccccc1 + Cl	chlorination of a saturated carbon	-23.2	-21.6	15.8
O=C(NC(C1CC1)C(F)(F)F)c1ccccc1 + C → Cc1ccccc1 + O=CNC(C1CC1)C(F)(F)F	exchange of groups with methane	9.1	5.6	-4.1
O=C(NC(C1CC1)C(F)(F)F)c1ccccc1 + O → NC(C1CC1)C(F)(F)F + O=C(O)c1ccccc1	hydrolysis of the C(=O)-N bond	3.9	2.2	-1.6
O=C(NC(C1CC1)C(F)(F)F)c1ccccc1 + ClCl → O=C(NC(C1CC1)C(F)(F)F)c1ccccc1Cl + Cl	chlorination of the aromatic ring	-26.7	-25.5	18.7
O=C(NC(C1CC1)C(F)(F)F)c1ccccc1 + ClCl → O=C(NC(C1CC1Cl)C(F)(F)F)c1ccccc1 + Cl	chlorination of a saturated carbon	-27.2	-26.7	19.5